Deprotonation enthalpies, calculated (isolated molecules, 298.15 K, ±2 kJ/mol)

CC(=O)NCOC(=O)c1cccc(Br)c1

ion formed: atom | deprotonation enthalpy (kJ/mol)
CC(=O)[N-]COC(=O)c1cccc(Br)c1: N | 1463
[CH2-]C(=O)NCOC(=O)c1cccc(Br)c1: C | 1534

CC(CO)c1ccncc1

CC(C[O-])c1ccncc1: O | 1530

N#CC1CC(C(=O)O)C(=O)O1

N#CC1C[C-](C(=O)O)C(=O)O1: C | 1344
N#CC1CC(C(=O)[O-])C(=O)O1: O | 1369
N#C[C-]1CC(C(=O)O)C(=O)O1: C | 1459

Nc1cc(S)cc(Cc2ccccc2)n1

Nc1cc([S-])cc(Cc2ccccc2)n1: S | 1395
[NH-]c1cc(S)cc(Cc2ccccc2)n1: N | 1488